Electron affinities of radicals (calculated, gas phase, 298.15 K, ±0.6 kcal/mol):

radical,anion,electron affinity (kcal/mol)
C=C[N]C(C=C)c1ccc(C(F)(F)F)cc1,C=C[N-]C(C=C)c1ccc(C(F)(F)F)cc1,42.7